# Enthalpies of homolysis (calculated, gas phase, 298.15 K, machine-learned potential, ±0.02 eV)

## C=CCSC=CC(=C)C

{"bond": "C-S", "radicals_formed": "allyl radical ([CH2]C=C) + C=C(C)C=C[S]", "enthalpy_of_homolysis_ev": 2.189}
{"bond": "C-H", "radicals_formed": "C=C[CH]SC=CC(=C)C + hydrogen atom ([H])", "enthalpy_of_homolysis_ev": 3.573}
{"bond": "C-S", "radicals_formed": "C=CC[S] + [CH]=CC(=C)C", "enthalpy_of_homolysis_ev": 3.795}
{"bond": "C-H", "radicals_formed": "[CH2]C(=C)C=CSCC=C + hydrogen atom ([H])", "enthalpy_of_homolysis_ev": 3.940}
{"bond": "C-C", "radicals_formed": "C=[C]C=CSCC=C + methyl radical ([CH3])", "enthalpy_of_homolysis_ev": 3.950}
{"bond": "C-C", "radicals_formed": "vinyl radical ([CH]=C) + [CH2]SC=CC(=C)C", "enthalpy_of_homolysis_ev": 4.074}
{"bond": "C-H", "radicals_formed": "C=CCS[C]=CC(=C)C + hydrogen atom ([H])", "enthalpy_of_homolysis_ev": 4.477}
{"bond": "C-H", "radicals_formed": "C=CCSC=[C]C(=C)C + hydrogen atom ([H])", "enthalpy_of_homolysis_ev": 4.523}
{"bond": "C-H", "radicals_formed": "C=[C]CSC=CC(=C)C + hydrogen atom ([H])", "enthalpy_of_homolysis_ev": 4.665}
{"bond": "C-H", "radicals_formed": "[CH]=CCSC=CC(=C)C + hydrogen atom ([H])", "enthalpy_of_homolysis_ev": 4.840}
{"bond": "C-H", "radicals_formed": "[CH]=C(C)C=CSCC=C + hydrogen atom ([H])", "enthalpy_of_homolysis_ev": 4.898}
{"bond": "C-C", "radicals_formed": "[CH]=CSCC=C + C=[C]C", "enthalpy_of_homolysis_ev": 4.951}

## CC(=O)C(O)C(=O)OCO

{"bond": "C-C", "radicals_formed": "acetyl radical (C[C]=O) + O=C([CH]O)OCO", "enthalpy_of_homolysis_ev": 2.880}
{"bond": "C-C", "radicals_formed": "CC(=O)[CH]O + O=[C]OCO", "enthalpy_of_homolysis_ev": 3.131}
{"bond": "C-H", "radicals_formed": "CC(=O)[C](O)C(=O)OCO + hydrogen atom ([H])", "enthalpy_of_homolysis_ev": 3.353}
{"bond": "C-C", "radicals_formed": "methyl radical ([CH3]) + O=[C]C(O)C(=O)OCO", "enthalpy_of_homolysis_ev": 3.777}
{"bond": "C-O", "radicals_formed": "CC(=O)[CH]C(=O)OCO + hydroxyl radical ([OH])", "enthalpy_of_homolysis_ev": 3.786}
{"bond": "C-O", "radicals_formed": "CC(=O)C(O)C([O])=O + [CH2]O", "enthalpy_of_homolysis_ev": 4.063}
{"bond": "C-H", "radicals_formed": "[CH2]C(=O)C(O)C(=O)OCO + hydrogen atom ([H])", "enthalpy_of_homolysis_ev": 4.161}
{"bond": "C-O", "radicals_formed": "CC(=O)C(O)[C]=O + [O]CO", "enthalpy_of_homolysis_ev": 4.240}
{"bond": "C-H", "radicals_formed": "CC(=O)C(O)C(=O)O[CH]O + hydrogen atom ([H])", "enthalpy_of_homolysis_ev": 4.270}
{"bond": "C-O", "radicals_formed": "[CH2]OC(=O)C(O)C(C)=O + hydroxyl radical ([OH])", "enthalpy_of_homolysis_ev": 4.366}
{"bond": "O-H", "radicals_formed": "CC(=O)C(O)C(=O)OC[O] + hydrogen atom ([H])", "enthalpy_of_homolysis_ev": 4.647}
{"bond": "O-H", "radicals_formed": "CC(=O)C([O])C(=O)OCO + hydrogen atom ([H])", "enthalpy_of_homolysis_ev": 4.700}

## CN(C)COc1cccc(O)c1

{"bond": "C-O", "radicals_formed": "[CH2]N(C)C + [O]c1cccc(O)c1", "enthalpy_of_homolysis_ev": 2.709}
{"bond": "C-N", "radicals_formed": "methyl radical ([CH3]) + C[N]COc1cccc(O)c1", "enthalpy_of_homolysis_ev": 3.532}
{"bond": "C-N", "radicals_formed": "C[N]C + [CH2]Oc1cccc(O)c1", "enthalpy_of_homolysis_ev": 3.556}
{"bond": "O-H", "radicals_formed": "CN(C)COc1cccc([O])c1 + hydrogen atom ([H])", "enthalpy_of_homolysis_ev": 3.745}
{"bond": "C-H", "radicals_formed": "[CH2]N(C)COc1cccc(O)c1 + hydrogen atom ([H])", "enthalpy_of_homolysis_ev": 4.068}
{"bond": "C-H", "radicals_formed": "CN(C)[CH]Oc1cccc(O)c1 + hydrogen atom ([H])", "enthalpy_of_homolysis_ev": 4.083}
{"bond": "C-O", "radicals_formed": "CN(C)C[O] + Oc1c[c]ccc1", "enthalpy_of_homolysis_ev": 4.406}
{"bond": "C-O", "radicals_formed": "CN(C)COc1c[c]ccc1 + hydroxyl radical ([OH])", "enthalpy_of_homolysis_ev": 4.833}
{"bond": "C-H", "radicals_formed": "CN(C)COc1c[c]cc(O)c1 + hydrogen atom ([H])", "enthalpy_of_homolysis_ev": 4.881}
{"bond": "C-H", "radicals_formed": "CN(C)COc1[c]ccc(O)c1 + hydrogen atom ([H])", "enthalpy_of_homolysis_ev": 4.918}
{"bond": "C-H", "radicals_formed": "CN(C)COc1[c]c(O)ccc1 + hydrogen atom ([H])", "enthalpy_of_homolysis_ev": 4.925}
{"bond": "C-H", "radicals_formed": "CN(C)COc1cc[c]c(O)c1 + hydrogen atom ([H])", "enthalpy_of_homolysis_ev": 4.958}

## C=CNC(=O)NC

{"bond": "C-N", "radicals_formed": "C=C[NH] + CN[C]=O", "enthalpy_of_homolysis_ev": 3.503}
{"bond": "N-H", "radicals_formed": "C=C[N]C(=O)NC + hydrogen atom ([H])", "enthalpy_of_homolysis_ev": 3.854}
{"bond": "C-N", "radicals_formed": "C=CNC([NH])=O + methyl radical ([CH3])", "enthalpy_of_homolysis_ev": 3.863}
{"bond": "C-H", "radicals_formed": "[CH2]NC(=O)NC=C + hydrogen atom ([H])", "enthalpy_of_homolysis_ev": 4.078}
{"bond": "C-N", "radicals_formed": "C=CN[C]=O + C[NH]", "enthalpy_of_homolysis_ev": 4.108}
{"bond": "N-H", "radicals_formed": "C=CNC(=O)[N]C + hydrogen atom ([H])", "enthalpy_of_homolysis_ev": 4.367}
{"bond": "C-N", "radicals_formed": "vinyl radical ([CH]=C) + CNC([NH])=O", "enthalpy_of_homolysis_ev": 4.552}
{"bond": "C-H", "radicals_formed": "C=[C]NC(=O)NC + hydrogen atom ([H])", "enthalpy_of_homolysis_ev": 4.643}
{"bond": "C-H", "radicals_formed": "[CH]=CNC(=O)NC + hydrogen atom ([H])", "enthalpy_of_homolysis_ev": 4.887}

## COc1cccc(C=Cc2ccncc2)c1

{"bond": "C-O", "radicals_formed": "methyl radical ([CH3]) + [O]c1cccc(C=Cc2ccncc2)c1", "enthalpy_of_homolysis_ev": 2.845}
{"bond": "C-H", "radicals_formed": "[CH2]Oc1cccc(C=Cc2ccncc2)c1 + hydrogen atom ([H])", "enthalpy_of_homolysis_ev": 4.236}
{"bond": "C-O", "radicals_formed": "methoxy radical (C[O]) + [c]1cccc(C=Cc2ccncc2)c1", "enthalpy_of_homolysis_ev": 4.422}
{"bond": "C-H", "radicals_formed": "COc1cccc([C]=Cc2ccncc2)c1 + hydrogen atom ([H])", "enthalpy_of_homolysis_ev": 4.495}
{"bond": "C-H", "radicals_formed": "COc1cccc(C=[C]c2ccncc2)c1 + hydrogen atom ([H])", "enthalpy_of_homolysis_ev": 4.514}
{"bond": "C-H", "radicals_formed": "COc1cccc(C=Cc2c[c]ncc2)c1 + hydrogen atom ([H])", "enthalpy_of_homolysis_ev": 4.658}
{"bond": "C-H", "radicals_formed": "COc1[c]c(C=Cc2ccncc2)ccc1 + hydrogen atom ([H])", "enthalpy_of_homolysis_ev": 4.857}
{"bond": "C-H", "radicals_formed": "COc1cccc(C=Cc2[c]cncc2)c1 + hydrogen atom ([H])", "enthalpy_of_homolysis_ev": 4.875}
{"bond": "C-H", "radicals_formed": "COc1c[c]cc(C=Cc2ccncc2)c1 + hydrogen atom ([H])", "enthalpy_of_homolysis_ev": 4.880}
{"bond": "C-H", "radicals_formed": "COc1[c]ccc(C=Cc2ccncc2)c1 + hydrogen atom ([H])", "enthalpy_of_homolysis_ev": 4.902}
{"bond": "C-H", "radicals_formed": "COc1cc[c]c(C=Cc2ccncc2)c1 + hydrogen atom ([H])", "enthalpy_of_homolysis_ev": 4.904}
{"bond": "C-C", "radicals_formed": "[CH]=Cc1cccc(OC)c1 + [c]1ccncc1", "enthalpy_of_homolysis_ev": 5.057}
{"bond": "C-C", "radicals_formed": "COc1c[c]ccc1 + [CH]=Cc1ccncc1", "enthalpy_of_homolysis_ev": 5.087}

## C=CC(F)NC=CC(F)(F)F

{"bond": "C-N", "radicals_formed": "C=C[CH]F + [NH]C=CC(F)(F)F", "enthalpy_of_homolysis_ev": 2.900}
{"bond": "C-H", "radicals_formed": "C=C[C](F)NC=CC(F)(F)F + hydrogen atom ([H])", "enthalpy_of_homolysis_ev": 3.700}
{"bond": "N-H", "radicals_formed": "C=CC(F)[N]C=CC(F)(F)F + hydrogen atom ([H])", "enthalpy_of_homolysis_ev": 3.969}
{"bond": "C-F", "radicals_formed": "C=C[CH]NC=CC(F)(F)F + fluorine atom ([F])", "enthalpy_of_homolysis_ev": 4.199}
{"bond": "C-C", "radicals_formed": "vinyl radical ([CH]=C) + F[CH]NC=CC(F)(F)F", "enthalpy_of_homolysis_ev": 4.360}
{"bond": "C-N", "radicals_formed": "C=CC([NH])F + [CH]=CC(F)(F)F", "enthalpy_of_homolysis_ev": 4.559}
{"bond": "C-H", "radicals_formed": "C=CC(F)N[C]=CC(F)(F)F + hydrogen atom ([H])", "enthalpy_of_homolysis_ev": 4.752}
{"bond": "C-H", "radicals_formed": "C=[C]C(F)NC=CC(F)(F)F + hydrogen atom ([H])", "enthalpy_of_homolysis_ev": 4.805}
{"bond": "C-H", "radicals_formed": "[CH]=CC(F)NC=CC(F)(F)F + hydrogen atom ([H])", "enthalpy_of_homolysis_ev": 4.869}
{"bond": "C-C", "radicals_formed": "[CH]=CNC(F)C=C + F[C](F)F", "enthalpy_of_homolysis_ev": 4.881}
{"bond": "C-H", "radicals_formed": "C=CC(F)NC=[C]C(F)(F)F + hydrogen atom ([H])", "enthalpy_of_homolysis_ev": 5.014}
{"bond": "C-F", "radicals_formed": "C=CC(F)NC=C[C](F)F + fluorine atom ([F])", "enthalpy_of_homolysis_ev": 5.067}

## COc1ccc(S(C)(=O)=O)n1[Si](C)(CCCO)CP(C)C

{"bond": "C-O", "radicals_formed": "methyl radical ([CH3]) + CP(C)C[Si](C)(CCCO)n1c([O])ccc1S(C)(=O)=O", "enthalpy_of_homolysis_ev": 2.132}
{"bond": "C-S", "radicals_formed": "COc1ccc([S](=O)=O)n1[Si](C)(CCCO)CP(C)C + methyl radical ([CH3])", "enthalpy_of_homolysis_ev": 3.049}
{"bond": "C-P", "radicals_formed": "COc1ccc(S(C)(=O)=O)n1[Si](C)(CCCO)C[P]C + methyl radical ([CH3])", "enthalpy_of_homolysis_ev": 3.169}
{"bond": "C-P", "radicals_formed": "[CH2][Si](C)(CCCO)n1c(OC)ccc1S(C)(=O)=O + C[P]C", "enthalpy_of_homolysis_ev": 3.218}
{"bond": "C-C", "radicals_formed": "[CH2]C[Si](C)(CP(C)C)n1c(OC)ccc1S(C)(=O)=O + [CH2]O", "enthalpy_of_homolysis_ev": 3.614}
{"bond": "C-Si", "radicals_formed": "COc1ccc(S(C)(=O)=O)n1[Si](C)CCCO + [CH2]P(C)C", "enthalpy_of_homolysis_ev": 3.651}
{"bond": "C-C", "radicals_formed": "[CH2][Si](C)(CP(C)C)n1c(OC)ccc1S(C)(=O)=O + [CH2]CO", "enthalpy_of_homolysis_ev": 3.715}
{"bond": "C-S", "radicals_formed": "COc1cc[c]n1[Si](C)(CCCO)CP(C)C + C[S](=O)=O", "enthalpy_of_homolysis_ev": 3.738}
{"bond": "C-Si", "radicals_formed": "COc1ccc(S(C)(=O)=O)n1[Si](C)CP(C)C + [CH2]CCO", "enthalpy_of_homolysis_ev": 3.813}
{"bond": "N-Si", "radicals_formed": "COC1=CC=C(S(C)(=O)=O)[N]1 + C[Si](CCCO)CP(C)C", "enthalpy_of_homolysis_ev": 3.872}
{"bond": "C-Si", "radicals_formed": "COc1ccc(S(C)(=O)=O)n1[Si](CCCO)CP(C)C + methyl radical ([CH3])", "enthalpy_of_homolysis_ev": 3.919}
{"bond": "C-H", "radicals_formed": "COc1ccc(S(C)(=O)=O)n1[Si](C)([CH]P(C)C)CCCO + hydrogen atom ([H])", "enthalpy_of_homolysis_ev": 3.995}
{"bond": "C-O", "radicals_formed": "[CH2]CC[Si](C)(CP(C)C)n1c(OC)ccc1S(C)(=O)=O + hydroxyl radical ([OH])", "enthalpy_of_homolysis_ev": 4.050}
{"bond": "C-H", "radicals_formed": "COc1ccc(S(C)(=O)=O)n1[Si](C)(CC[CH]O)CP(C)C + hydrogen atom ([H])", "enthalpy_of_homolysis_ev": 4.092}
{"bond": "C-H", "radicals_formed": "COc1ccc(S(C)(=O)=O)n1[Si](C)(C[CH]CO)CP(C)C + hydrogen atom ([H])", "enthalpy_of_homolysis_ev": 4.117}
{"bond": "C-H", "radicals_formed": "COc1ccc(S(C)(=O)=O)n1[Si](C)([CH]CCO)CP(C)C + hydrogen atom ([H])", "enthalpy_of_homolysis_ev": 4.147}
{"bond": "C-H", "radicals_formed": "[CH2]P(C)C[Si](C)(CCCO)n1c(OC)ccc1S(C)(=O)=O + hydrogen atom ([H])", "enthalpy_of_homolysis_ev": 4.217}
{"bond": "C-H", "radicals_formed": "[CH2]Oc1ccc(S(C)(=O)=O)n1[Si](C)(CCCO)CP(C)C + hydrogen atom ([H])", "enthalpy_of_homolysis_ev": 4.276}
{"bond": "C-H", "radicals_formed": "[CH2]S(=O)(=O)c1ccc(OC)n1[Si](C)(CCCO)CP(C)C + hydrogen atom ([H])", "enthalpy_of_homolysis_ev": 4.311}
{"bond": "C-H", "radicals_formed": "[CH2][Si](CCCO)(CP(C)C)n1c(OC)ccc1S(C)(=O)=O + hydrogen atom ([H])", "enthalpy_of_homolysis_ev": 4.390}
{"bond": "C-O", "radicals_formed": "methoxy radical (C[O]) + CP(C)C[Si](C)(CCCO)n1[c]ccc1S(C)(=O)=O", "enthalpy_of_homolysis_ev": 4.451}
{"bond": "O-H", "radicals_formed": "COc1ccc(S(C)(=O)=O)n1[Si](C)(CCC[O])CP(C)C + hydrogen atom ([H])", "enthalpy_of_homolysis_ev": 4.560}
{"bond": "C-H", "radicals_formed": "COc1c[c]c(S(C)(=O)=O)n1[Si](C)(CCCO)CP(C)C + hydrogen atom ([H])", "enthalpy_of_homolysis_ev": 5.146}
{"bond": "C-H", "radicals_formed": "COc1[c]cc(S(C)(=O)=O)n1[Si](C)(CCCO)CP(C)C + hydrogen atom ([H])", "enthalpy_of_homolysis_ev": 5.187}

## CC(C)(C)c1c[nH]c2cc(O)ccc12

{"bond": "C-C", "radicals_formed": "methyl radical ([CH3]) + C[C](C)c1c[nH]c2cc(O)ccc12", "enthalpy_of_homolysis_ev": 3.328}
{"bond": "O-H", "radicals_formed": "CC(C)(C)c1c[nH]c2cc([O])ccc12 + hydrogen atom ([H])", "enthalpy_of_homolysis_ev": 3.569}
{"bond": "N-H", "radicals_formed": "CC(C)(C)C1=C[N]c2cc(O)ccc21 + hydrogen atom ([H])", "enthalpy_of_homolysis_ev": 3.833}
{"bond": "C-H", "radicals_formed": "[CH2]C(C)(C)c1c[nH]c2cc(O)ccc12 + hydrogen atom ([H])", "enthalpy_of_homolysis_ev": 4.419}
{"bond": "C-C", "radicals_formed": "tert-butyl radical (C[C](C)C) + Oc1ccc2[c]c[nH]c2c1", "enthalpy_of_homolysis_ev": 4.621}
{"bond": "C-O", "radicals_formed": "CC(C)(C)c1c[nH]c2c[c]ccc12 + hydroxyl radical ([OH])", "enthalpy_of_homolysis_ev": 4.811}
{"bond": "C-H", "radicals_formed": "CC(C)(C)c1c[nH]c2cc(O)c[c]c12 + hydrogen atom ([H])", "enthalpy_of_homolysis_ev": 4.854}
{"bond": "C-H", "radicals_formed": "CC(C)(C)c1c[nH]c2cc(O)[c]cc12 + hydrogen atom ([H])", "enthalpy_of_homolysis_ev": 4.919}
{"bond": "C-H", "radicals_formed": "CC(C)(C)c1c[nH]c2[c]c(O)ccc12 + hydrogen atom ([H])", "enthalpy_of_homolysis_ev": 4.963}
{"bond": "C-H", "radicals_formed": "CC(C)(C)c1[c][nH]c2cc(O)ccc12 + hydrogen atom ([H])", "enthalpy_of_homolysis_ev": 5.152}